## Computed vibrations (isolated molecules, harmonic)

### CC(=O)C(=O)c1ccccc1C(N)=O, C10H9NO3

Harmonic vibrations (cm^-1): 43, 75, 89, 114, 118, 141, 156, 219, 248, 283, 344, 378, 395, 407, 428, 470, 546, 563, 587, 612, 627, 689, 699, 737, 782, 800, 810, 900, 925, 981, 1011, 1021, 1044, 1063, 1098, 1122, 1168, 1180, 1203, 1286, 1329, 1336, 1397, 1401, 1470, 1477, 1483, 1524, 1623, 1631, 1645, 1738, 1742, 1765, 3056, 3134, 3172, 3185, 3194, 3203, 3212, 3595, 3727
Zero-point energy: 457.0 kJ/mol
Entropy at 298.15 K (vibrations below 60 cm^-1 counted as 60): 472.2 J/(mol K)
Rotational constants (GHz): 1.049, 0.662, 0.469

### CC[C@H](C)[C@@H](OC1CC1)c1ncn(C(=O)CN)n1, C12H20N4O2

Harmonic vibrations (cm^-1): 7, 33, 46, 54, 65, 72, 75, 98, 116, 139, 144, 204, 215, 221, 239, 261, 272, 295, 316, 353, 372, 397, 423, 457, 496, 531, 545, 595, 639, 756, 765, 772, 787, 810, 827, 838, 863, 906, 912, 912, 946, 973, 978, 986, 1000, 1015, 1043, 1045, 1055, 1060, 1070, 1097, 1132, 1137, 1161, 1179, 1190, 1192, 1198, 1213, 1226, 1246, 1270, 1286, 1316, 1336, 1342, 1360, 1376, 1384, 1391, 1400, 1408, 1412, 1419, 1432, 1455, 1459, 1489, 1496, 1501, 1504, 1509, 1515, 1516, 1575, 1681, 1804, 3006, 3019, 3028, 3043, 3046, 3064, 3070, 3102, 3111, 3111, 3131, 3132, 3142, 3147, 3156, 3238, 3253, 3280, 3515, 3593
Zero-point energy: 848.1 kJ/mol
Entropy at 298.15 K (vibrations below 60 cm^-1 counted as 60): 602.1 J/(mol K)
Rotational constants (GHz): 0.575, 0.257, 0.211

### N#CC(=C=O)CC1CCC1, C8H9NO

Harmonic vibrations (cm^-1): 31, 59, 89, 127, 151, 215, 258, 360, 404, 488, 510, 549, 633, 657, 741, 774, 797, 879, 913, 939, 970, 985, 1061, 1110, 1137, 1204, 1206, 1221, 1259, 1264, 1270, 1280, 1292, 1334, 1384, 1411, 1481, 1485, 1492, 1518, 2198, 2271, 3038, 3045, 3052, 3060, 3073, 3089, 3120, 3122, 3137
Zero-point energy: 401.6 kJ/mol
Entropy at 298.15 K (vibrations below 60 cm^-1 counted as 60): 415.1 J/(mol K)
Rotational constants (GHz): 2.016, 0.813, 0.673